**Calculated geometry and vibrations of O=C(O)[C@H]1CCC[C@@H]1F, C6H9FO2 (isolated molecules, Å, at the energy minimum)**

18
C6H9FO2
C -0.388 0.053 -1.164
O 1.985 -1.450 0.596
C -0.034 0.453 1.241
C 0.686 0.454 -0.112
C 1.830 -0.516 -0.149
C -1.719 0.155 -0.413
H -2.072 1.186 -0.405
H -1.147 -1.346 1.035
H -0.226 -0.978 -1.480
H 1.067 1.454 -0.308
H 3.345 -0.946 -1.149
H -0.338 0.681 -2.050
O 2.670 -0.256 -1.170
H 0.569 0.040 2.045
C -1.342 -0.272 1.003
H -2.494 -0.466 -0.858
H -2.079 -0.027 1.764
F -0.314 1.782 1.572

Vibrational wavenumbers, cm⁻¹: 33, 40, 186, 196, 242, 343, 394, 459, 572, 608, 647, 703, 758, 855, 873, 900, 932, 951, 968, 1008, 1046, 1094, 1102, 1157, 1192, 1214, 1236, 1287, 1301, 1318, 1342, 1354, 1371, 1379, 1428, 1481, 1498, 1513, 1810, 3054, 3054, 3066, 3104, 3118, 3127, 3128, 3132, 3768
Zero-point energy: 391 kJ/mol
Entropy at 298.15 K (vibrations below 60 cm^-1 counted as 60): 380.5 J/(mol K)
Rotational constants (GHz): 2.626, 1.206, 1.083